**Tautomeric equilibria, calculated (gas phase, 298.15 K, ±2 kJ/mol)**

tautomer A              tautomer B              ΔH (A to B) (kJ/mol)  ΔG (A to B) (kJ/mol)
CSCC=CC(=O)CSC          CSC=C(O)C=CCSC          18.8                  19.8
CSCC=CC(=O)Cc1ccccc1    CSCC=CC(O)=Cc1ccccc1    26.8                  26.1
N#CCC(=O)C=CCC(N)=O     N#CC=C(O)CC=CC(N)=O     19.0                  16.9
N#CCC(=O)C=CCC(N)=O     N#CCC(O)=CC=CC(N)=O     12.0                  14.4
N#CCC(=O)C=CCC(N)=O     N#CC=C(O)C=CCC(=N)O     61.1                  60.7
N#CCC(=O)C=CCC(N)=O     N#CC=C(O)CC=CC(=N)O     65.5                  65.9
N#CCC(=O)C=CCCc1ccccc1  N#CCC(O)=CC=CCc1ccccc1  33.7                  31.6
N#CCC(=O)C=CCCc1ccccc1  N#CCC(=O)CC=CCc1ccccc1  11.1                  11.2
N#CCC(=O)C=CCCc1ccccc1  N#CC=C(O)C=CCCc1ccccc1  10.8                  10.8
N#CCC(=O)C=CCCc1ccccc1  N#CC=C(O)CC=CCc1ccccc1  23.5                  22.8